## Conformers (calculated, isolated molecules, atoms numbered as in the SMILES, hydrogens last, machine-learned potential, ±0.1 kcal/mol)

### C(=Cc1ccncc1)=CC1CCC1

conformer,shape,relative energy (kcal/mol)
1,C1-C2-C3-C4 0°; C1-C9-C10-C11 -4°,0.00
2,C1-C2-C3-C4 -176°; C1-C9-C10-C11 5°,0.03
3,C1-C2-C3-C4 -180°; C1-C9-C10-C11 106°,0.17
4,C1-C2-C3-C4 5°; C1-C9-C10-C11 -4°,0.46
5,C1-C2-C3-C4 1°; C1-C9-C10-C11 -131°,1.29

### C(=Cc1ccncc1)=C[C@H]1CO1

conformer,shape,relative energy (kcal/mol)
1,C1-C2-C3-C4 -1°; C1-C9-C10-C11 153°,0.00
2,C1-C2-C3-C4 2°; C1-C9-C10-C11 153°,0.10
3,C1-C2-C3-C4 -6°; C1-C9-C10-C11 86°,2.72
4,C1-C2-C3-C4 3°; C1-C9-C10-C11 83°,2.82

### C=C(C)C=C=CB(O)O

conformer,shape,relative energy (kcal/mol)
1,C1-C2-C4-C5 -178°; C5-C6-B7-O8 179°; C6-B7-O8-H17 -180°; C6-B7-O9-H18 -1°,0.00
2,C1-C2-C4-C5 179°; C5-C6-B7-O8 0°; C6-B7-O8-H17 1°; C6-B7-O9-H18 -1°,2.29
3,C1-C2-C4-C5 180°; C5-C6-B7-O8 -4°; C6-B7-O8-H17 179°; C6-B7-O9-H18 180°,4.59
4,C1-C2-C4-C5 -2°; C5-C6-B7-O8 0°; C6-B7-O8-H17 180°; C6-B7-O9-H18 -180°,7.54